Electron affinities of radicals (computed, gas phase, 298.15 K, machine-learned potential, ±0.02 eV)

radical	anion	electron affinity (eV)
[CH2]C(=O)Nc1c[nH]c(C=O)n1	[CH2-]C(=O)Nc1c[nH]c(C=O)n1	2.047
CC(=O)[N]c1c[nH]c(C=O)n1	CC(=O)[N-]c1c[nH]c(C=O)n1	2.905
CC(=O)NC1=C[N]C(C=O)=N1	CC(=O)Nc1c[n-]c(C=O)n1	3.201
O=C1[CH]C(c2ccccc2)CC=C1	O=C1C=CCC(c2ccccc2)[CH-]1	1.861
[CH2]C(=O)NCNC(=O)C(C)N	[CH2-]C(=O)NCNC(=O)C(C)N	1.969
CC(=O)[N]CNC(=O)C(C)N	CC(=O)[N-]CNC(=O)C(C)N	3.137
CC(=O)NC[N]C(=O)C(C)N	CC(=O)NC[N-]C(=O)C(C)N	3.483
C[C](N)C(=O)NCNC(C)=O	CC(=O)NCNC(=O)[C-](C)N	1.150
[CH2]C(=O)Oc1ccnc(SC)c1	[CH2-]C(=O)Oc1ccnc(SC)c1	2.513
COC[C](CCN)S(C)(=O)=O	COC[C-](CCN)S(C)(=O)=O	2.298
COCC(CC[NH])S(C)(=O)=O	COCC(CC[NH-])S(C)(=O)=O	1.405
[CH2]S(=O)(=O)C(CCN)COC	[CH2-]S(=O)(=O)C(CCN)COC	2.340
[CH2]C(=O)C1CN(CN)CCO1	[CH2-]C(=O)C1CN(CN)CCO1	1.989
CC(=O)C1CN(C[NH])CCO1	CC(=O)C1CN(C[NH-])CCO1	1.351